# Proton affinities, calculated (gas phase, 298.15 K, ±0.6 kcal/mol)

## CCOc1ccc[nH]1

{"ion_formed": "CC[OH+]c1ccc[nH]1", "atom": "O", "proton_affinity_kcal_per_mol": 186.9}

## CCOc1cccc(C(=O)Nc2cccc(C(C)=O)c2)n1

{"ion_formed": "CCOc1cccc(C(=O)Nc2cccc(C(C)=O)c2)[nH+]1", "atom": "N", "proton_affinity_kcal_per_mol": 222.5}
{"ion_formed": "CCOc1cccc(C(=[OH+])Nc2cccc(C(C)=O)c2)n1", "atom": "O", "proton_affinity_kcal_per_mol": 218.0}
{"ion_formed": "CCOc1cccc(C(=O)Nc2cccc(C(C)=[OH+])c2)n1", "atom": "O", "proton_affinity_kcal_per_mol": 211.7}

## CCOc1cccc(CSC2CCC2)n1

{"ion_formed": "CCOc1cccc(CSC2CCC2)[nH+]1", "atom": "N", "proton_affinity_kcal_per_mol": 231.2}
{"ion_formed": "CC[OH+]c1cccc(CSC2CCC2)n1", "atom": "O", "proton_affinity_kcal_per_mol": 192.0}

## CCOc1cccc(N(C(=O)c2nncc(C)n2)P(C)C)c1

{"ion_formed": "CCOc1cccc(N(C(=O)c2nncc(C)n2)[PH+](C)C)c1", "atom": "P", "proton_affinity_kcal_per_mol": 231.5}
{"ion_formed": "CCOc1cccc(N(C(=O)c2nc(C)cn[nH+]2)P(C)C)c1", "atom": "N", "proton_affinity_kcal_per_mol": 224.8}
{"ion_formed": "CCOc1cccc(N(C(=[OH+])c2nncc(C)n2)P(C)C)c1", "atom": "O", "proton_affinity_kcal_per_mol": 224.7}
{"ion_formed": "CCOc1cccc(N(C(=O)c2nncc(C)[nH+]2)P(C)C)c1", "atom": "N", "proton_affinity_kcal_per_mol": 217.4}
{"ion_formed": "CCOc1cccc(N(C(=O)c2n[nH+]cc(C)n2)P(C)C)c1", "atom": "N", "proton_affinity_kcal_per_mol": 217.2}
{"ion_formed": "CC[OH+]c1cccc(N(C(=O)c2nncc(C)n2)P(C)C)c1", "atom": "O", "proton_affinity_kcal_per_mol": 194.4}

## CCOc1cccc(NS(=O)(=O)c2nnn[nH]2)c1

{"ion_formed": "CCOc1cccc(NS(=O)(=O)c2[nH]nn[nH+]2)c1", "atom": "N", "proton_affinity_kcal_per_mol": 205.4}
{"ion_formed": "CCOc1cccc(NS(=O)(=O)c2n[nH+]n[nH]2)c1", "atom": "N", "proton_affinity_kcal_per_mol": 202.1}
{"ion_formed": "CC[OH+]c1cccc(NS(=O)(=O)c2nnn[nH]2)c1", "atom": "O", "proton_affinity_kcal_per_mol": 191.0}
{"ion_formed": "CCOc1cccc(NS(=O)(=O)c2nn[nH+][nH]2)c1", "atom": "N", "proton_affinity_kcal_per_mol": 187.6}
{"ion_formed": "CCOc1cccc(NS(=O)(=[OH+])c2nnn[nH]2)c1", "atom": "O", "proton_affinity_kcal_per_mol": 183.0}

## CCOc1cccc(Nc2ccnnn2)c1

{"ion_formed": "CCOc1cccc(Nc2cc[nH+]nn2)c1", "atom": "N", "proton_affinity_kcal_per_mol": 228.5}
{"ion_formed": "CCOc1cccc(Nc2ccn[nH+]n2)c1", "atom": "N", "proton_affinity_kcal_per_mol": 225.9}
{"ion_formed": "CCOc1cccc(Nc2ccnn[nH+]2)c1", "atom": "N", "proton_affinity_kcal_per_mol": 224.6}
{"ion_formed": "CCOc1cccc([NH2+]c2ccnnn2)c1", "atom": "N", "proton_affinity_kcal_per_mol": 201.3}
{"ion_formed": "CC[OH+]c1cccc(Nc2ccnnn2)c1", "atom": "O", "proton_affinity_kcal_per_mol": 194.1}